Conformers, computed (gas phase, atoms numbered as in the SMILES, hydrogens last, from a machine-learned potential, ±0.1 kcal/mol):

NC(=S)Nc1ccc(C(F)(F)F)cc1:

| conformer | shape | energy above the lowest (kcal/mol) |
| --- | --- | --- |
| 1 | H15-N1-C2-S3 160°; N1-C2-N4-C5 -2°; C2-N4-C5-C6 140°; C7-C8-C9-F10 93° | 0.00 |
| 2 | H15-N1-C2-S3 -152°; N1-C2-N4-C5 178°; C2-N4-C5-C6 -141°; C7-C8-C9-F10 147° | 2.09 |

NC(=S)Nc1ccccc1:

| conformer | shape | energy above the lowest (kcal/mol) |
| --- | --- | --- |
| 1 | H11-N1-C2-S3 163°; N1-C2-N4-C5 0°; C2-N4-C5-C6 -49° | 0.00 |
| 2 | H11-N1-C2-S3 -151°; N1-C2-N4-C5 178°; C2-N4-C5-C6 -136° | 2.97 |

NCNC(=S)NBr:

| conformer | shape | energy above the lowest (kcal/mol) |
| --- | --- | --- |
| 1 | H8-N1-C2-N3 -57°; N1-C2-N3-C4 -73°; C2-N3-C4-S5 0°; N3-C4-N6-Br7 -28° | 0.00 |
| 2 | H8-N1-C2-N3 89°; N1-C2-N3-C4 -162°; C2-N3-C4-S5 1°; N3-C4-N6-Br7 -31° | 1.73 |
| 3 | H8-N1-C2-N3 59°; N1-C2-N3-C4 -161°; C2-N3-C4-S5 1°; N3-C4-N6-Br7 -31° | 2.27 |
| 4 | H8-N1-C2-N3 67°; N1-C2-N3-C4 70°; C2-N3-C4-S5 162°; N3-C4-N6-Br7 -168°; hydrogen bond N6-H···N1 2.01 Å | 4.53 |
| 5 | H8-N1-C2-N3 58°; N1-C2-N3-C4 -120°; C2-N3-C4-S5 -158°; N3-C4-N6-Br7 56° | 5.02 |